Computed positions (Å), a relaxed molecule. Atoms in the order of the SMILES, hydrogens last

atom x y z
C1 2.682 1.402 -0.935
S2 3.034 1.726 0.802
C3 1.347 1.848 1.402
C4 0.594 0.537 1.419
N5 1.067 -0.637 1.402
O6 -0.729 0.787 1.474
C7 -1.592 -0.366 1.441
C8 -1.811 -0.854 0.049
C9 -1.183 -1.889 -0.589
C10 -1.624 -2.058 -1.929
C11 -2.574 -1.142 -2.284
S12 -2.940 -0.082 -0.994
H13 3.639 1.277 -1.435
H14 2.096 0.492 -1.048
H15 2.154 2.244 -1.379
H16 0.785 2.571 0.811
H17 1.401 2.236 2.421
H18 2.083 -0.576 1.371
H19 -1.159 -1.158 2.046
H20 -2.518 -0.018 1.888
H21 -0.422 -2.482 -0.108
H22 -1.254 -2.818 -2.598
H23 -3.079 -1.040 -3.229

SMILES: CSCC(=N)OCc1cccs1